**Tautomers (computed, gas phase, 298.15 K, ±1.5 kJ/mol)**

| tautomer A | tautomer B | ΔH (A to B) (kJ/mol) | ΔG (A to B) (kJ/mol) |
| --- | --- | --- | --- |
| C#CCC(C)C[N+](=O)[O-] | C#CCC(C)C=[N+]([O-])O | 49.0 | 49.1 |
| CNc1ncno1 | CN=c1[nH]cno1 | 56.2 | 54.1 |
| CNc1ncno1 | CN=c1nc[nH]o1 | 106.0 | 106.0 |
| CS(=O)C1=NNCC1 | CS(=O)C1=CCNN1 | 57.3 | 57.5 |
| OC=Cc1ccco1 | O=CCc1ccco1 | -4.9 | -10.0 |
| CC(=O)C1CCC(O)C1 | C=C(O)C1CCC(O)C1 | 45.5 | 49.2 |
| CC(=O)C1CCC(O)C1 | CC(O)=C1CCC(O)C1 | 47.1 | 44.7 |
| BCC(=O)O | BC=C(O)O | 39.8 | 45.8 |